Relaxed molecules, calculated positions (Å). Atoms in the order of the SMILES, hydrogens last

atom  x (Å)   y (Å)   z (Å)
C1    1.594   2.132   3.089
C2    1.579   2.024   1.637
C3    1.594   1.927   0.430
C4    1.562   1.794   -0.984
S5    2.918   1.826   -1.887
C6    0.186   1.584   -1.584
C7    -0.365  0.244   -1.169
C8    -1.218  0.127   -0.073
C9    -1.687  -1.114  0.333
C10   -1.287  -2.234  -0.376
N11   -1.776  -3.552  0.047
O12   -2.507  -3.597  1.025
O13   -1.422  -4.524  -0.604
C14   -0.440  -2.155  -1.471
C15   0.020   -0.906  -1.861
H16   2.614   2.187   3.461
H17   1.060   3.026   3.408
H18   1.106   1.267   3.536
H19   -0.472  2.379   -1.231
H20   0.272   1.647   -2.667
H21   -1.517  1.016   0.467
H22   -2.351  -1.224  1.176
H23   -0.155  -3.055  -1.994
H24   0.690   -0.820  -2.706

Bonds of each atom but hydrogen, with their lengths:
C1: C2 1.456, H16 1.087, H17 1.089, H18 1.089
C2: C1 1.456, C3 1.211
C3: C2 1.211, C4 1.421
C4: C3 1.421, S5 1.629, C6 1.516
S5: C4 1.629
C6: C4 1.516, C7 1.507, H19 1.091, H20 1.088
C7: C6 1.507, C8 1.394, C15 1.396
C8: C7 1.394, C9 1.387, H21 1.082
C9: C8 1.387, C10 1.385, H22 1.079
C10: C9 1.385, N11 1.468, C14 1.387
N11: C10 1.468, O12 1.222, O13 1.222
O12: N11 1.222
O13: N11 1.222
C14: C10 1.387, C15 1.387, H23 1.079
C15: C7 1.396, C14 1.387, H24 1.082

Double bonds: C4=S5, N11=O12
Triple bond: C2#C3
Aromatic bonds: C7:C8, C7:C15, C8:C9, C9:C10, C10:C14, C14:C15

SMILES: CC#CC(=S)Cc1ccc([N+](=O)[O-])cc1

---

atom  x (Å)   y (Å)   z (Å)
C1    0.490   1.519   -3.142
C2    -0.201  0.629   -2.714
C3    -1.035  -0.449  -2.162
C4    -1.470  -1.453  -3.190
C5    -1.083  -1.471  -4.462
O6    -2.221  0.052   -1.563
C7    -1.981  0.916   -0.454
C8    -1.323  0.218   0.692
C9    -0.117  0.551   1.158
C10   0.574   -0.102  2.297
C11   1.105   0.786   3.452
C12   2.341   -0.134  3.539
C13   2.033   -0.591  2.097
H14   1.097   2.301   -3.528
H15   -0.439  -0.964  -1.399
H16   -2.151  -2.202  -2.805
H17   -1.435  -2.240  -5.134
H18   -0.411  -0.722  -4.855
H19   -2.971  1.274   -0.175
H20   -1.378  1.771   -0.770
H21   -1.870  -0.604  1.145
H22   0.417   1.368   0.676
H23   -0.039  -0.910  2.700
H24   0.475   0.900   4.330
H25   1.376   1.773   3.076
H26   2.183   -0.942  4.252
H27   3.307   0.326   3.731
H28   2.181   -1.637  1.838
H29   2.546   0.034   1.367

Bonds of each atom but hydrogen, with their lengths:
C1: C2 1.205, H14 1.063
C2: C1 1.205, C3 1.470
C3: C2 1.470, C4 1.501, O6 1.420, H15 1.097
C4: C3 1.501, C5 1.330, H16 1.083
C5: C4 1.330, H17 1.080, H18 1.080
O6: C3 1.420, C7 1.426
C7: O6 1.426, C8 1.494, H19 1.089, H20 1.093
C8: C7 1.494, C9 1.335, H21 1.086
C9: C8 1.335, C10 1.484, H22 1.089
C10: C9 1.484, C11 1.551, C13 1.552, H23 1.091
C11: C10 1.551, C12 1.543, H24 1.087, H25 1.090
C12: C11 1.543, C13 1.544, H26 1.089, H27 1.087
C13: C10 1.552, C12 1.544, H28 1.088, H29 1.089

Double bonds: C4=C5, C8=C9
Triple bond: C1#C2

C3 [C@H]: H15, C4, O6 anticlockwise seen from C2
C8=C9 E: C7 and C10 on opposite sides

SMILES: C#C[C@H](C=C)OC/C=C/C1CCC1

---

atom  x (Å)   y (Å)   z (Å)
C1    -1.916  -1.553  -0.639
P2    -0.726  -0.385  -1.401
C3    0.122   -1.526  -2.556
C4    0.580   -0.397  -0.047
O5    1.012   -1.682  0.308
C6    0.040   0.323   1.169
O7    -0.147  -0.312  2.190
C8    -0.215  1.790   1.070
Si9   1.270   2.767   1.705
H10   -2.668  -1.817  -1.380
H11   -1.415  -2.457  -0.295
H12   -2.423  -1.081  0.202
H13   0.475   -2.418  -2.041
H14   0.965   -1.019  -3.024
H15   -0.578  -1.809  -3.341
H16   1.420   0.184   -0.448
H17   0.719   -1.798  1.224
H18   -0.408  2.081   0.037
H19   -1.075  2.048   1.688
H20   1.469   2.495   3.137
H21   1.020   4.204   1.490
H22   2.473   2.361   0.952

Bonds of each atom but hydrogen, with their lengths:
C1: P2 1.833, H10 1.088, H11 1.089, H12 1.090
P2: C1 1.833, C3 1.832, C4 1.881
C3: P2 1.832, H13 1.089, H14 1.089, H15 1.089
C4: P2 1.881, O5 1.401, C6 1.513, H16 1.097
O5: C4 1.401, H17 0.969
C6: C4 1.513, O7 1.217, C8 1.492
O7: C6 1.217
C8: C6 1.492, Si9 1.888, H18 1.090, H19 1.090
Si9: C8 1.888, H20 1.471, H21 1.474, H22 1.476

Double bond: C6=O7

C4 [C@H]: H16, O5, C6 anticlockwise seen from P2

SMILES: CP(C)[C@H](O)C(=O)C[SiH3]

---

atom  x (Å)   y (Å)   z (Å)
C1    0.282   -2.462  2.255
C2    0.817   -1.499  1.298
C3    1.270   -0.705  0.505
N4    1.894   0.132   -0.346
C5    1.197   0.966   -1.040
C6    -0.241  1.118   -1.014
C7    -0.845  2.037   -1.785
S8    -2.547  2.372   -1.892
H9    0.011   -3.389  1.751
H10   -0.609  -2.075  2.747
H11   1.018   -2.699  3.022
H12   1.757   1.615   -1.707
H13   -0.805  0.469   -0.355
H14   -0.256  2.675   -2.435
H15   -2.942  1.447   -1.008

Bonds of each atom but hydrogen, with their lengths:
C1: C2 1.459, H9 1.089, H10 1.089, H11 1.089
C2: C1 1.459, C3 1.210
C3: C2 1.210, N4 1.347
N4: C3 1.347, C5 1.290
C5: N4 1.290, C6 1.446, H12 1.086
C6: C5 1.446, C7 1.343, H13 1.083
C7: C6 1.343, S8 1.738, H14 1.085
S8: C7 1.738, H15 1.339

Double bonds: N4=C5, C6=C7
Triple bond: C2#C3

N4=C5 Z: C3 and C6 on the same side
C6=C7 E: C5 and S8 on opposite sides

SMILES: CC#C/N=C\C=C\S

---

atom  x (Å)   y (Å)   z (Å)
C1    -1.248  0.092   -2.123
C2    -0.464  0.364   -0.878
C3    0.107   -0.624  -0.178
S4    1.046   -0.353  1.312
C5    1.596   -2.047  1.488
O6    0.068   -0.118  2.417
C7    -0.326  1.831   -0.555
N8    -0.476  2.188   0.738
O9    -0.127  2.626   -1.458
H10   -2.275  0.439   -2.004
H11   -0.815  0.652   -2.949
H12   -1.257  -0.970  -2.358
H13   -0.013  -1.656  -0.491
H14   0.724   -2.694  1.566
H15   2.184   -2.092  2.400
H16   2.213   -2.311  0.630
H17   -0.348  3.160   0.958
H18   -0.588  1.515   1.483

Bonds of each atom but hydrogen, with their lengths:
C1: C2 1.496, H10 1.091, H11 1.088, H12 1.088
C2: C1 1.496, C3 1.339, C7 1.508
C3: C2 1.339, S4 1.782, H13 1.085
S4: C3 1.782, C5 1.790, O6 1.494
C5: S4 1.790, H14 1.089, H15 1.086, H16 1.089
O6: S4 1.494
C7: C2 1.508, N8 1.350, O9 1.219
N8: C7 1.350, H17 1.005, H18 1.010
O9: C7 1.219

Double bonds: C2=C3, S4=O6, C7=O9

C2=C3 Z: C7 and S4 on the same side

SMILES: C/C(=C/[S@](C)=O)C(N)=O

---

atom  x (Å)   y (Å)   z (Å)
C1    3.423   -1.008  -0.016
C2    2.143   -1.331  -0.188
C3    1.074   -0.319  -0.472
S4    -0.118  -0.453  0.924
C5    -1.267  0.790   0.495
C6    -2.048  1.415   1.382
C7    -2.000  1.154   2.861
C8    -2.295  2.359   3.638
N9    -2.538  3.316   4.240
C10   0.397   -0.526  -1.802
C11   0.301   0.495   -2.658
C12   -0.146  -1.888  -2.111
H13   3.755   0.020   -0.069
H14   4.169   -1.764  0.182
H15   1.830   -2.367  -0.123
H16   1.505   0.680   -0.434
H17   -1.357  1.004   -0.563
H18   -2.774  2.132   1.025
H19   -2.723  0.388   3.149
H20   -1.014  0.783   3.146
H21   -0.176  0.373   -3.621
H22   0.708   1.468   -2.420
H23   -0.799  -2.237  -1.310
H24   0.661   -2.615  -2.215
H25   -0.710  -1.872  -3.041

Bonds of each atom but hydrogen, with their lengths:
C1: C2 1.331, H13 1.082, H14 1.080
C2: C1 1.331, C3 1.499, H15 1.084
C3: C2 1.499, S4 1.841, C10 1.507, H16 1.089
S4: C3 1.841, C5 1.746
C5: S4 1.746, C6 1.337, H17 1.083
C6: C5 1.337, C7 1.503, H18 1.081
C7: C6 1.503, C8 1.464, H19 1.092, H20 1.091
C8: C7 1.464, N9 1.156
N9: C8 1.156
C10: C3 1.507, C11 1.336, C12 1.498
C11: C10 1.336, H21 1.082, H22 1.081
C12: C10 1.498, H23 1.091, H24 1.091, H25 1.088

Double bonds: C1=C2, C5=C6, C10=C11
Triple bond: C8#N9

C3 [C@H]: H16, S4, C10 anticlockwise seen from C2
C5=C6 Z: S4 and C7 on the same side

SMILES: C=C[C@H](S/C=C\CC#N)C(=C)C

---

atom  x (Å)   y (Å)   z (Å)
C1    -0.366  -0.182  0.168
C2    0.052   1.095   0.174
C3    -0.671  2.182   0.781
C4    -0.393  3.515   0.877
C5    -1.476  4.104   1.600
C6    -2.328  3.090   1.887
O7    -1.857  1.913   1.397
C8    0.336   -1.317  -0.432
C9    -0.275  -2.574  -0.402
C10   0.341   -3.686  -0.963
C11   1.588   -3.561  -1.564
C12   2.212   -2.316  -1.596
C13   1.595   -1.208  -1.036
H14   -1.312  -0.410  0.644
H15   0.985   1.380   -0.295
H16   0.479   4.006   0.482
H17   -1.601  5.137   1.870
H18   -3.267  3.040   2.405
H19   -1.246  -2.674  0.064
H20   -0.151  -4.648  -0.931
H21   2.071   -4.422  -2.002
H22   3.183   -2.211  -2.058
H23   2.100   -0.252  -1.068

Bonds of each atom but hydrogen, with their lengths:
C1: C2 1.344, C8 1.463, H14 1.083
C2: C1 1.344, C3 1.440, H15 1.082
C3: C2 1.440, C4 1.365, O7 1.363
C4: C3 1.365, C5 1.429, H16 1.076
C5: C4 1.429, C6 1.355, H17 1.075
C6: C5 1.355, O7 1.359, H18 1.074
O7: C3 1.363, C6 1.359
C8: C1 1.463, C9 1.398, C13 1.401
C9: C8 1.398, C10 1.390, H19 1.082
C10: C9 1.390, C11 1.390, H20 1.081
C11: C10 1.390, C12 1.393, H21 1.080
C12: C11 1.393, C13 1.386, H22 1.080
C13: C8 1.401, C12 1.386, H23 1.082

Double bond: C1=C2
Aromatic bonds: C3:C4, C3:O7, C4:C5, C5:C6, C6:O7, C8:C9, C8:C13, C9:C10, C10:C11, C11:C12, C12:C13

C1=C2 E: C8 and C3 on opposite sides

SMILES: C(=C\c1ccco1)/c1ccccc1

---

atom  x (Å)   y (Å)   z (Å)
F1    -2.496  0.987   0.010
C2    -1.783  0.017   -0.570
F3    -2.413  -1.133  -0.314
F4    -1.815  0.218   -1.888
C5    -0.375  0.000   -0.100
C6    0.799   0.166   -0.753
C7    1.813   0.040   0.247
C8    1.164   -0.191  1.414
O9    -0.180  -0.220  1.222
H10   0.919   0.354   -1.805
H11   2.877   0.112   0.112
H12   1.493   -0.352  2.424

Bonds of each atom but hydrogen, with their lengths:
F1: C2 1.336
C2: F1 1.336, F3 1.336, F4 1.334, C5 1.484
F3: C2 1.336
F4: C2 1.334
C5: C2 1.484, C6 1.354, O9 1.354
C6: C5 1.354, C7 1.430, H10 1.075
C7: C6 1.430, C8 1.355, H11 1.075
C8: C7 1.355, O9 1.358, H12 1.074
O9: C5 1.354, C8 1.358

Aromatic bonds: C5:C6, C5:O9, C6:C7, C7:C8, C8:O9

SMILES: FC(F)(F)c1ccco1